# Proton affinities (computed, isolated molecules, 298.15 K, from a machine-learned potential, ±0.02 eV)

## C=CC(F)CS

ion formed: atom; proton affinity (eV)
C=CC(F)C[SH2+]: S; 8.249

## C=CCCC(O)F

C=CCCC([OH2+])F: O; 8.132

## CC#CCC(F)N(C)C

CC#CCC(F)[NH+](C)C: N; 9.711

## CC(=O)C(C)F

CC(=[OH+])C(C)F: O; 8.375

## CC(=O)CC(C)F

CC(=[OH+])CC(C)F: O; 8.688

## CC(=O)CC(F)C1CC1

CC(=[OH+])CC(F)C1CC1: O; 8.791

## CC(=O)CC(F)CCl

CC(=[OH+])CC(F)CCl: O; 8.636

## CC(=O)NC(F)CCO

CC(=[OH+])NC(F)CCO: O; 9.314